## Heats of reaction (computed, isolated molecules, 298.15 K, ±0.03 eV)

reaction,type,reaction enthalpy (eV)
COc1cnsc1N + O[N+](=O)[O-] ⇌ COc1c([N+](=O)[O-])nsc1N + O,nitration of the aromatic ring with nitric acid,-1.088
COc1cnsc1N + ClCl ⇌ Nc1sncc1OCCl + Cl,chlorination of a saturated carbon,-1.315
COc1cnsc1N + ClCl ⇌ COc1c(Cl)nsc1N + Cl,chlorination of the aromatic ring,-1.285
COc1conc1F + ClCl ⇌ COc1c(F)noc1Cl + Cl,chlorination of the aromatic ring,-1.061
COc1conc1F + O[N+](=O)[O-] ⇌ COc1c(F)noc1[N+](=O)[O-] + O,nitration of the aromatic ring with nitric acid,-0.785
COc1conc1F + ClCl ⇌ Fc1nocc1OCCl + Cl,chlorination of a saturated carbon,-1.267
COc1conn1 + ClCl ⇌ ClCOc1conn1 + Cl,chlorination of a saturated carbon,-1.264
COc1conn1 + ClCl ⇌ COc1nnoc1Cl + Cl,chlorination of the aromatic ring,-1.031
COc1conn1 + O[N+](=O)[O-] ⇌ COc1nnoc1[N+](=O)[O-] + O,nitration of the aromatic ring with nitric acid,-0.774
COc1n[nH]cc1O + O[N+](=O)[O-] ⇌ COc1n[nH]c([N+](=O)[O-])c1O + O,nitration of the aromatic ring with nitric acid,-1.269
COc1n[nH]cc1O + ClCl ⇌ Oc1c[nH]nc1OCCl + Cl,chlorination of a saturated carbon,-1.273
COc1n[nH]cc1O + ClCl ⇌ COc1n[nH]c(Cl)c1O + Cl,chlorination of the aromatic ring,-1.126
COc1nc(N)ns1 + ClCl ⇌ Nc1nsc(OCCl)n1 + Cl,chlorination of a saturated carbon,-1.210
COc1nc[nH]n1 + O[N+](=O)[O-] ⇌ COc1n[nH]c([N+](=O)[O-])n1 + O,nitration of the aromatic ring with nitric acid,-0.972
COc1nc[nH]n1 + ClCl ⇌ COc1n[nH]c(Cl)n1 + Cl,chlorination of the aromatic ring,-1.152
COc1nc[nH]n1 + ClCl ⇌ ClCOc1nc[nH]n1 + Cl,chlorination of a saturated carbon,-1.255
COc1ncc(F)nn1 + ClCl ⇌ Fc1cnc(OCCl)nn1 + Cl,chlorination of a saturated carbon,-1.206
COc1ncc(F)nn1 + O[N+](=O)[O-] ⇌ COc1nnc(F)c([N+](=O)[O-])n1 + O,nitration of the aromatic ring with nitric acid,-0.826
COc1ncc(F)nn1 + ClCl ⇌ COc1nnc(F)c(Cl)n1 + Cl,chlorination of the aromatic ring,-1.232
COc1ncn[nH]1 + ClCl ⇌ COc1nc(Cl)n[nH]1 + Cl,chlorination of the aromatic ring,-1.171
COc1ncn[nH]1 + ClCl ⇌ ClCOc1ncn[nH]1 + Cl,chlorination of a saturated carbon,-1.220
COc1ncn[nH]1 + O[N+](=O)[O-] ⇌ COc1nc([N+](=O)[O-])n[nH]1 + O,nitration of the aromatic ring with nitric acid,-0.982
COc1ncncn1 + O[N+](=O)[O-] ⇌ COc1ncnc([N+](=O)[O-])n1 + O,nitration of the aromatic ring with nitric acid,-1.004
COc1ncncn1 + ClCl ⇌ ClCOc1ncncn1 + Cl,chlorination of a saturated carbon,-1.215
COc1ncncn1 + ClCl ⇌ COc1ncnc(Cl)n1 + Cl,chlorination of the aromatic ring,-1.309
COc1ncno1 + ClCl ⇌ ClCOc1ncno1 + Cl,chlorination of a saturated carbon,-1.171
COc1ncno1 + ClCl ⇌ COc1nc(Cl)no1 + Cl,chlorination of the aromatic ring,-1.125
COc1ncno1 + O[N+](=O)[O-] ⇌ COc1nc([N+](=O)[O-])no1 + O,nitration of the aromatic ring with nitric acid,-0.796
COc1ncns1 + ClCl ⇌ COc1nc(Cl)ns1 + Cl,chlorination of the aromatic ring,-1.204
COc1ncns1 + O[N+](=O)[O-] ⇌ COc1nc([N+](=O)[O-])ns1 + O,nitration of the aromatic ring with nitric acid,-0.959
COc1ncns1 + ClCl ⇌ ClCOc1ncns1 + Cl,chlorination of a saturated carbon,-1.197
COc1ncon1 + ClCl ⇌ COc1noc(Cl)n1 + Cl,chlorination of the aromatic ring,-1.107
COc1ncon1 + O[N+](=O)[O-] ⇌ COc1noc([N+](=O)[O-])n1 + O,nitration of the aromatic ring with nitric acid,-0.674
COc1ncon1 + ClCl ⇌ ClCOc1ncon1 + Cl,chlorination of a saturated carbon,-1.188